Isomers, calculated (isolated molecules, 298.15 K, from a machine-learned potential, ±0.8 kJ/mol)

C7H13NO2S

| isomer | enthalpy above the lowest of these (kJ/mol) |
| --- | --- |
| CS(=O)(=O)[C@H]1C[C@H]2CC[C@@H]2N1 | 97.9 |
| CS(=O)(=O)[C@H]1C[C@@H]2CC[C@H]2N1 | 97.1 |
| CS(=O)(=O)[C@H]1C[C@H]2CC[C@H]2N1 | 7.5 |
| CS(=O)(=O)[C@H]1C[C@@H]2CC[C@@H]2N1 | 0.0 |

C7H16N2

| isomer | enthalpy above the lowest of these (kJ/mol) |
| --- | --- |
| CN(C)C/C=C\CCN | 4.9 |
| CN(C)C/C=C/CCN | 0.0 |